Distorted molecules: computed positions (Å) and forces (eV/Å, ±0.009); atoms in the order of the SMILES, hydrogens last

# CS[C@H]1C(=O)N[C@@H]1c1ccc(C(F)(F)F)cc1

Energy above the relaxed shape: 0.79 eV

atom x y z Fx Fy Fz
C1 2.11 -3.86 -0.25 -0.86 0.66 0.16
S2 1.34 -2.74 -1.50 6.66 -3.88 -4.06
C3 0.13 -2.04 -0.80 -4.79 2.55 3.37
C4 -0.74 -2.89 0.15 -0.56 0.20 0.35
O5 -1.32 -3.94 0.09 0.08 -0.02 -0.04
N6 -0.57 -1.98 1.16 0.01 -0.02 0.04
C7 0.37 -1.12 0.45 -0.39 0.32 0.33
C8 -0.02 0.32 0.30 0.00 -0.04 0.06
C9 -1.35 0.72 0.33 0.00 0.03 -0.02
C10 -1.69 2.05 0.14 -0.02 -0.02 -0.01
C11 -0.69 2.99 -0.10 -0.01 0.01 -0.01
C12 -1.09 4.42 -0.34 0.02 0.01 -0.01
F13 -0.05 5.25 -0.25 -0.01 0.00 0.00
F14 -2.01 4.83 0.54 -0.01 0.00 0.01
F15 -1.61 4.58 -1.56 0.00 0.00 0.01
C16 0.64 2.61 -0.14 0.01 -0.03 0.00
C17 0.97 1.27 0.07 0.01 0.04 -0.01
H18 2.96 -4.40 -0.64 -0.13 0.28 -0.42
H19 2.43 -3.27 0.60 0.03 -0.11 0.09
H20 1.34 -4.58 0.05 0.07 -0.04 0.10
H21 -0.46 -1.55 -1.57 -0.18 0.12 0.08
H22 -0.82 -2.03 2.14 0.03 -0.02 0.01
H23 1.39 -1.20 0.81 0.02 -0.02 -0.05
H24 -2.12 -0.01 0.52 -0.01 0.00 0.00
H25 -2.73 2.36 0.17 0.02 0.00 0.00
H26 1.41 3.34 -0.31 0.00 0.00 -0.01
H27 2.01 0.97 0.04 0.00 0.00 0.00

Bond to hydrogen, length, relaxed length, force on H away from its neighbour:
C1–H18 1.08 1.08 -0.09
C1–H19 1.08 1.08 0.02
C1–H20 1.10 1.10 0.00
C3–H21 1.09 1.09 0.10
N6–H22 1.01 1.01 0.00
C7–H23 1.08 1.08 0.00
C9–H24 1.08 1.08 0.01
C10–H25 1.09 1.09 -0.02
C16–H26 1.07 1.07 0.00
C17–H27 1.08 1.08 0.00

# C=C(Cl)/C=C\CN

Energy above the relaxed shape: 2.79 eV

atom x y z Fx Fy Fz
C1 -0.04 -1.83 -1.15 4.25 -6.19 3.71
C2 -0.31 -0.77 -1.73 -1.31 8.89 -1.99
Cl3 -1.60 -0.59 -2.90 0.09 -0.38 -0.04
C4 0.23 0.69 -1.35 -1.73 -9.41 10.89
C5 0.50 1.04 -0.01 0.77 3.20 -8.20
C6 0.37 0.39 1.19 -3.53 -3.46 1.95
N7 -0.20 1.34 2.15 -0.52 -2.16 4.50
H8 0.91 -1.89 -0.49 -1.77 0.47 -0.87
H9 -0.37 -2.81 -1.40 -0.70 -0.20 -0.20
H10 0.35 1.22 -2.08 1.50 6.60 -8.12
H11 0.91 2.09 -0.06 -0.43 -1.08 0.87
H12 -0.40 -0.54 1.05 1.86 1.66 0.15
H13 1.32 -0.06 1.48 -0.16 0.36 0.66
H14 -0.32 0.68 3.09 0.29 2.62 -2.85
H15 -1.18 1.68 1.98 1.39 -0.90 -0.47

Bond to hydrogen, length, relaxed length, force on H away from its neighbour:
C1–H8 1.16 1.08 -1.97
C1–H9 1.06 1.09 0.45
C4–H10 0.91 1.08 10.55
C5–H11 1.13 1.09 -1.20
C6–H12 1.22 1.09 -2.47
C6–H13 1.09 1.09 -0.11
N7–H14 1.15 1.01 -3.85
N7–H15 1.05 1.02 -1.51